# Geometry of CC[C@H](F)[C@@H]1OCCC[C@H]1CN, C9H18FNO (calculated, isolated molecules, Å, at the energy minimum)

30
CC[C@H](F)[C@@H]1OCCC[C@H]1CN
C 3.6657 -1.0514 -0.5345
C 2.5105 -0.5676 0.3297
C 1.2524 -0.3520 -0.4760
F 1.5404 0.5950 -1.4768
C 0.0839 0.2084 0.3254
O 0.0737 -0.5005 1.5552
C -0.8377 0.0545 2.4873
C -2.2587 -0.0107 1.9676
C -2.3359 0.6674 0.6072
C -1.2859 0.1064 -0.3537
C -1.3963 0.8044 -1.7089
N -0.8786 -0.0054 -2.8127
H 3.9035 -0.3300 -1.3131
H 4.5587 -1.2065 0.0681
H 3.4185 -1.9980 -1.0160
H 2.2851 -1.2888 1.1125
H 2.7652 0.3718 0.8252
H 0.9582 -1.2657 -0.9970
H 0.3092 1.2688 0.5221
H -0.7144 -0.5182 3.4039
H -0.5571 1.0968 2.6889
H -2.5516 -1.0582 1.8741
H -2.9350 0.4620 2.6818
H -2.1712 1.7444 0.7253
H -3.3294 0.5441 0.1731
H -1.4862 -0.9569 -0.5159
H -2.4587 0.9657 -1.8986
H -0.9324 1.7962 -1.6469
H -1.3106 0.2808 -3.6795
H 0.1145 0.1429 -2.9181

Rotational constants (GHz): 1.170, 0.733, 0.482